# Computed conformers (isolated molecules, atoms numbered as in the SMILES, hydrogens last, from a machine-learned potential, ±0.1 kcal/mol)

## COc1ccc(CC(O)(O)C2CCC2)cc1

conformer: shape, relative energy (kcal/mol)
- 1: C1-O2-C3-C4 -179°; C5-C6-C7-C8 -80°; C6-C7-C8-O9 -52°; C7-C8-O9-H24 50°; C7-C8-O10-H25 -177°, 0.00
- 2: C1-O2-C3-C4 0°; C5-C6-C7-C8 81°; C6-C7-C8-O9 51°; C7-C8-O9-H24 -50°; C7-C8-O10-H25 177°, 0.06
- 3: C1-O2-C3-C4 -1°; C5-C6-C7-C8 83°; C6-C7-C8-O9 -69°; C7-C8-O9-H24 169°; C7-C8-O10-H25 -51°, 0.48
- 4: C1-O2-C3-C4 -179°; C5-C6-C7-C8 -72°; C6-C7-C8-O9 -172°; C7-C8-O9-H24 -60°; C7-C8-O10-H25 -176°, 1.08
- 5: C1-O2-C3-C4 0°; C5-C6-C7-C8 -82°; C6-C7-C8-O9 -49°; C7-C8-O9-H24 47°; C7-C8-O10-H25 -172°, 1.72

## C=C(C)C(=N)CO

- 1: C1-C2-C4-N5 -180°; C2-C4-C6-O7 180°; C4-C6-O7-H16 1°; hydrogen bond O7-H···N5 1.96 Å, 0.00
- 2: C1-C2-C4-N5 39°; C2-C4-C6-O7 177°; C4-C6-O7-H16 2°; hydrogen bond O7-H···N5 1.97 Å, 1.72
- 3: C1-C2-C4-N5 -177°; C2-C4-C6-O7 176°; C4-C6-O7-H16 -80°; hydrogen bond N5-H···O7 2.19 Å, 1.88
- 4: C1-C2-C4-N5 180°; C2-C4-C6-O7 180°; C4-C6-O7-H16 -178°; hydrogen bond N5-H···O7 2.09 Å, 2.02